Calculated enthalpies of isomers (isolated molecules, 298.15 K)

C6H9NO (±0.18 kcal/mol)

| isomer | enthalpy above the lowest of these (kcal/mol) |
| --- | --- |
| C=CCN/C=C\C=O | 0.0 |
| C=CCN/C=C/C=O | 3.8 |

C9H16N2 (±0.2 kcal/mol)

| isomer | enthalpy above the lowest of these (kcal/mol) |
| --- | --- |
| CN(C)[C@@H]1CCCC[C@H]1C#N | 0.0 |
| CN(C)[C@@H]1CCCC[C@@H]1C#N | 0.1 |

C11H21N3 (±0.2 kcal/mol)

| isomer | enthalpy above the lowest of these (kcal/mol) |
| --- | --- |
| C1CN[C@@H]2[C@@H]3NCC[C@H]3CCN[C@H]2C1 | 0.0 |
| C1CN[C@@H]2[C@H]3NCC[C@@H]3CCN[C@@H]2C1 | 3.8 |
| C1CN[C@@H]2[C@@H]3NCC[C@H]3CCN[C@@H]2C1 | 5.0 |
| C1CN[C@@H]2[C@@H]3NCC[C@@H]3CCN[C@@H]2C1 | 8.1 |

C9H14O2 (±0.2 kcal/mol)

| isomer | enthalpy above the lowest of these (kcal/mol) |
| --- | --- |
| CC[C@@H]1CCC=C[C@H]1C(=O)O | 0.0 |
| CC[C@@H]1CCC=C[C@@H]1C(=O)O | 0.9 |

C12H11FO3S (±0.7 kcal/mol)

| isomer | enthalpy above the lowest of these (kcal/mol) |
| --- | --- |
| CS(=O)(=O)c1cccc2c(OCF)cccc12 | 0.0 |
| CS(=O)(=O)c1c(F)cc(CO)c2ccccc12 | 4.7 |
| C=C/C=C(/C(=O)S(C)(=O)=O)c1ccc(F)cc1 | 27.9 |

C6H10O2 (±0.18 kcal/mol)

| isomer | enthalpy above the lowest of these (kcal/mol) |
| --- | --- |
| C=C(C)[C@@H](O)/C=C\O | 0.0 |
| C=C(C)[C@@H](O)/C=C/O | 2.8 |